**Calculated reaction enthalpies from bond strengths (gas phase, 298.15 K, bond dissociation enthalpies in kJ/mol, ±2 kJ/mol)**

COC(=O)c1cocc1C(=O)O + N -> COC(=O)c1cocc1N + O=CO
Broken: C-C in COC(=O)c1cocc1C(=O)O 480, N-H in N 449
Formed: C-N in COC(=O)c1cocc1N 465, C-H in O=CO 412
ΔH = 929 - 877 = 52 kJ/mol

C=CC1CC(CC)CO1 + Br -> CBr + C=CC1CC(C)CO1
Broken: C-C in C=CC1CC(CC)CO1 373, Br-H in Br 365
Formed: C-Br in CBr 294, C-H in C=CC1CC(C)CO1 424
ΔH = 738 - 718 = 20 kJ/mol

C=Cc1cccc(CC(=O)O)c1 + C -> C=C(C)c1cccc(CC(=O)O)c1 + [H][H]
Broken: C-H in C=Cc1cccc(CC(=O)O)c1 432, C-H in C 438
Formed: C-C in C=C(C)c1cccc(CC(=O)O)c1 392, H-H in [H][H] 435
ΔH = 870 - 827 = 43 kJ/mol